## Calculated electron affinities of radicals (isolated molecules, 298.15 K, from a machine-learned potential, ±0.6 kcal/mol)

{"radical": "[CH2]C(=O)Nc1nccc(N(C)C)n1", "anion": "[CH2-]C(=O)Nc1nccc(N(C)C)n1", "electron_affinity_kcal_per_mol": 43.4}
{"radical": "CC(=O)[N]c1nccc(N(C)C)n1", "anion": "CC(=O)[N-]c1nccc(N(C)C)n1", "electron_affinity_kcal_per_mol": 66.3}
{"radical": "NCc1cccc2c1[N]C(Br)=C2", "anion": "NCc1cccc2cc(Br)[n-]c12", "electron_affinity_kcal_per_mol": 68.5}